## Geometry, computed (isolated molecules, Å, at the energy minimum)

### CN1[C@H](CN)C[C@H]2[C@@H](F)C[C@@H]21, C8H15FN2

26
C8H15FN2
H 0.62 -0.16 2.74
C 0.23 -0.99 2.13
C 2.04 0.64 -1.70
H -2.63 -0.62 1.31
C -0.49 1.46 -0.55
H 0.95 -1.81 2.18
C 1.19 -0.05 0.10
C 0.61 0.59 -1.12
N -2.40 -0.80 -0.81
C -0.96 0.53 0.63
C 2.32 -0.61 -0.80
F 2.78 1.72 -1.25
H -1.77 -1.59 -0.72
H 3.32 -0.69 -0.39
H 1.65 0.72 0.73
H -3.33 -1.17 -0.97
H -3.06 0.80 0.35
H -0.10 2.40 -0.15
H 0.13 -0.21 -1.69
N 0.02 -0.61 0.75
H 2.18 0.57 -2.77
H -1.31 1.67 -1.23
H 2.04 -1.53 -1.32
H -0.70 -1.33 2.58
C -2.36 -0.03 0.42
H -0.95 1.10 1.56

Rotational constants (GHz): 1.861, 0.782, 0.674

### CC(C)(C)c1cc(N)cc(Cl)c1O, C10H14ClNO

27
C10H14ClNO
C -0.46 -1.30 -2.07
H -2.32 -0.95 -3.12
C -2.12 0.26 -1.37
H -2.68 1.88 0.29
C 2.04 -0.41 1.21
H 1.74 2.13 1.97
H 0.24 2.51 1.12
H -0.93 0.67 2.54
H 1.24 -1.44 -0.81
N -0.02 -2.32 -2.93
H 1.86 -1.48 1.29
H 2.66 -0.23 0.32
H 1.69 2.09 0.21
C -1.69 -0.69 -2.28
C -0.02 0.09 2.47
C -1.36 0.64 -0.26
C 1.12 1.88 1.11
H 2.62 -0.11 2.08
O -1.82 1.59 0.61
H 0.61 0.34 3.33
C 0.30 -0.94 -0.96
H 0.99 -2.41 -2.95
H -0.27 -0.97 2.52
H -0.39 -2.26 -3.86
C -0.12 0.02 -0.04
Cl -3.65 1.04 -1.61
C 0.74 0.39 1.17

Rotational constants (GHz): 0.909, 0.569, 0.379

### O=C[C@H](O)C1CCCCCC1, C9H16O2

27
C9H16O2
H -0.82 -2.55 -2.38
H -0.64 1.26 -0.72
H -1.28 -0.02 1.53
C -1.69 -1.39 -0.70
C 0.99 1.47 1.64
H -0.01 1.92 1.57
O -2.38 -1.43 -2.98
H 2.84 1.74 0.58
C 0.82 -0.02 1.96
H 1.56 2.80 0.06
H 0.41 -1.59 -0.44
H 0.70 -0.13 3.04
H 1.85 1.33 -1.73
H -3.16 -0.37 -1.39
H -0.60 -1.62 1.74
C 1.49 0.84 -0.82
H 2.09 -0.07 -0.72
C -1.61 -1.83 -2.13
C -0.35 -0.82 -0.22
H 1.72 -0.57 1.69
C 1.77 1.77 0.36
C -0.41 -0.64 1.30
O -2.73 -0.46 -0.53
C 0.03 0.44 -1.00
H -1.91 -2.29 -0.11
H 1.49 1.97 2.47
H -0.16 0.25 -2.06

Rotational constants (GHz): 2.113, 0.652, 0.568

### COC(=O)C/C(Cl)=N/O, C4H6ClNO3

15
C4H6ClNO3
H 3.16 -1.53 -2.82
N 2.20 -0.80 -1.43
C 1.38 -1.06 -0.49
O -1.21 0.02 -0.77
C 0.90 0.04 0.39
O -1.05 1.01 1.24
C -0.57 0.33 0.20
O 2.57 -1.91 -2.16
Cl 0.79 -2.64 -0.16
H 1.46 0.94 0.15
C -2.43 1.38 1.12
H -3.05 0.49 1.03
H -2.67 1.93 2.02
H 1.09 -0.20 1.44
H -2.58 2.00 0.24

Rotational constants (GHz): 3.064, 0.704, 0.650